## Enthalpies of isomers, calculated (isolated molecules, 298.15 K)

### C5H10N2O2 (±0.4 kcal/mol)

isomer: ΔH relative to the lowest isomer listed (kcal/mol)
NC(=O)CCCC(N)=O: 0.0
CC(=O)NCCC(N)=O: 3.8
C/N=C(\CCO)C(N)=O: 32.4
NC(=O)C/C=N/CCO: 34.0
NCC/C=N/CC(=O)O: 35.2
CCC/N=C/C[N+](=O)[O-]: 106.2

### C20H23N3O (±0.3 kcal/mol)

C=C[C@@H]1C[C@@H]2Cc3[nH]ncc3CC[C@H]2[C@@H]1NC(=O)c1ccccc1: 0.0
C=C[C@@H]1C[C@@H]2Cc3[nH]ncc3CC[C@@H]2[C@H]1NC(=O)c1ccccc1: 1.1
C=C[C@@H]1C[C@H]2Cc3[nH]ncc3CC[C@@H]2[C@@H]1NC(=O)c1ccccc1: 1.3
C=C[C@@H]1C[C@@H]2Cc3[nH]ncc3CC[C@@H]2[C@@H]1NC(=O)c1ccccc1: 2.4

### C7H7F3O2 (±0.5 kcal/mol)

O=C(O)C/C=C/C=C/C(F)(F)F: 0.0
CC(=O)O/C=C\C=C\C(F)(F)F: 7.1
CC(=O)CC(=O)/C=C/C(F)(F)F: 8.0
COC(=O)/C=C/C=C/C(F)(F)F: 9.3
CC(=O)/C=C/[C@@H](C=O)C(F)(F)F: 13.1
C=CCOC(=O)/C=C/C(F)(F)F: 16.1
CC(=O)/C=C/C=C\OC(F)(F)F: 16.2
C=C/C=C/[C@@H](C=O)OC(F)(F)F: 27.4
O/C=C/C=C/C=C\OC(F)(F)F: 27.6
C=C[C@@H](C=O)/C=C\OC(F)(F)F: 30.6
O=C[C@@H](/C=C\[C@@H]1CO1)C(F)(F)F: 42.6
CC#C[C@@H](O)/C=C/OC(F)(F)F: 49.9

### C6H9F (±0.17 kcal/mol)

F[C@@H]1[C@H]2CCC[C@@H]12: 0.0
F[C@H]1[C@H]2CCC[C@@H]12: 0.3